Enthalpies of homolysis, calculated (gas phase, 298.15 K, ±0.6 kcal/mol)

CS(=O)(=O)c1cccc(C(N)=O)n1

{"bond": "C-S", "radicals_formed": "[CH3] + NC(=O)c1cccc([S](=O)=O)n1", "enthalpy_of_homolysis_kcal_per_mol": 72.6}
{"bond": "C-S", "radicals_formed": "C[S](=O)=O + NC(=O)c1ccc[c]n1", "enthalpy_of_homolysis_kcal_per_mol": 76.3}
{"bond": "C-C", "radicals_formed": "CS(=O)(=O)c1ccc[c]n1 + N[C]=O", "enthalpy_of_homolysis_kcal_per_mol": 100.3}
{"bond": "C-H", "radicals_formed": "[CH2]S(=O)(=O)c1cccc(C(N)=O)n1 + [H]", "enthalpy_of_homolysis_kcal_per_mol": 104.8}
{"bond": "C-N", "radicals_formed": "CS(=O)(=O)c1cccc([C]=O)n1 + [NH2]", "enthalpy_of_homolysis_kcal_per_mol": 105.3}
{"bond": "C-H", "radicals_formed": "CS(=O)(=O)c1c[c]cc(C(N)=O)n1 + [H]", "enthalpy_of_homolysis_kcal_per_mol": 112.9}
{"bond": "C-H", "radicals_formed": "CS(=O)(=O)c1cc[c]c(C(N)=O)n1 + [H]", "enthalpy_of_homolysis_kcal_per_mol": 116.2}
{"bond": "C-H", "radicals_formed": "CS(=O)(=O)c1[c]ccc(C(N)=O)n1 + [H]", "enthalpy_of_homolysis_kcal_per_mol": 116.3}
{"bond": "N-H", "radicals_formed": "CS(=O)(=O)c1cccc(C([NH])=O)n1 + [H]", "enthalpy_of_homolysis_kcal_per_mol": 116.7}

CC(=O)NCNC(=O)c1cccc(NC(C)=O)c1

{"bond": "C-N", "radicals_formed": "CC(=O)NCNC(=O)c1cccc([NH])c1 + C[C]=O", "enthalpy_of_homolysis_kcal_per_mol": 84.1}
{"bond": "C-C", "radicals_formed": "CC(=O)NCNC(=O)c1cccc(N[C]=O)c1 + [CH3]", "enthalpy_of_homolysis_kcal_per_mol": 88.2}
{"bond": "C-C", "radicals_formed": "[CH3] + CC(=O)Nc1cccc(C(=O)NCN[C]=O)c1", "enthalpy_of_homolysis_kcal_per_mol": 89.5}
{"bond": "C-H", "radicals_formed": "CC(=O)N[CH]NC(=O)c1cccc(NC(C)=O)c1 + [H]", "enthalpy_of_homolysis_kcal_per_mol": 91.0}
{"bond": "C-N", "radicals_formed": "CC([NH])=O + [CH2]NC(=O)c1cccc(NC(C)=O)c1", "enthalpy_of_homolysis_kcal_per_mol": 93.0}
{"bond": "C-N", "radicals_formed": "[CH2]NC(C)=O + CC(=O)Nc1cccc(C([NH])=O)c1", "enthalpy_of_homolysis_kcal_per_mol": 93.0}
{"bond": "N-H", "radicals_formed": "CC(=O)[N]c1cccc(C(=O)NCNC(C)=O)c1 + [H]", "enthalpy_of_homolysis_kcal_per_mol": 97.4}
{"bond": "C-H", "radicals_formed": "[CH2]C(=O)Nc1cccc(C(=O)NCNC(C)=O)c1 + [H]", "enthalpy_of_homolysis_kcal_per_mol": 98.1}
{"bond": "C-H", "radicals_formed": "[CH2]C(=O)NCNC(=O)c1cccc(NC(C)=O)c1 + [H]", "enthalpy_of_homolysis_kcal_per_mol": 98.3}
{"bond": "C-N", "radicals_formed": "C[C]=O + CC(=O)Nc1cccc(C(=O)NC[NH])c1", "enthalpy_of_homolysis_kcal_per_mol": 99.0}
{"bond": "C-N", "radicals_formed": "CC(=O)NC[NH] + CC(=O)Nc1cccc([C]=O)c1", "enthalpy_of_homolysis_kcal_per_mol": 99.6}
{"bond": "C-C", "radicals_formed": "CC(=O)NCN[C]=O + CC(=O)Nc1c[c]ccc1", "enthalpy_of_homolysis_kcal_per_mol": 103.0}
{"bond": "N-H", "radicals_formed": "CC(=O)NC[N]C(=O)c1cccc(NC(C)=O)c1 + [H]", "enthalpy_of_homolysis_kcal_per_mol": 110.0}
{"bond": "N-H", "radicals_formed": "CC(=O)[N]CNC(=O)c1cccc(NC(C)=O)c1 + [H]", "enthalpy_of_homolysis_kcal_per_mol": 110.3}
{"bond": "C-N", "radicals_formed": "CC(=O)NCNC(=O)c1c[c]ccc1 + CC([NH])=O", "enthalpy_of_homolysis_kcal_per_mol": 110.4}
{"bond": "C-H", "radicals_formed": "CC(=O)NCNC(=O)c1[c]ccc(NC(C)=O)c1 + [H]", "enthalpy_of_homolysis_kcal_per_mol": 112.1}
{"bond": "C-H", "radicals_formed": "CC(=O)NCNC(=O)c1c[c]cc(NC(C)=O)c1 + [H]", "enthalpy_of_homolysis_kcal_per_mol": 112.9}
{"bond": "C-H", "radicals_formed": "CC(=O)NCNC(=O)c1cc[c]c(NC(C)=O)c1 + [H]", "enthalpy_of_homolysis_kcal_per_mol": 113.5}
{"bond": "C-H", "radicals_formed": "CC(=O)NCNC(=O)c1[c]c(NC(C)=O)ccc1 + [H]", "enthalpy_of_homolysis_kcal_per_mol": 115.2}